Reaction enthalpies from bond strengths, calculated (isolated molecules, 298.15 K, bond dissociation enthalpies in kcal/mol, machine-learned potential, ±0.5 kcal/mol)

C=CC(CF)CCCO + hydrogen chloride (Cl) -> vinyl chloride (C=CCl) + OCCCCCF
Broken: C-C in C=CC(CF)CCCO 99.7, Cl-H in hydrogen chloride (Cl) 103.0
Formed: C-Cl in vinyl chloride (C=CCl) 94.6, C-H in OCCCCCF 99.8
ΔH = 202.7 - 194.4 = 8.3 kcal/mol